# Calculated geometry (gas phase, Å, at the energy minimum)

16
C4H6N2O4
N 2.29 -1.76 -0.20
C 1.41 -0.79 0.12
O -3.22 0.51 0.15
C -1.02 1.37 0.14
O 1.42 -0.27 1.23
O -2.00 0.09 1.90
H 0.58 -1.01 -1.88
H -1.16 0.49 -1.84
C 0.45 -0.45 -0.97
H 0.46 1.07 1.31
C -0.55 0.44 -0.95
H 2.93 -2.07 0.50
H -1.53 2.21 -0.31
O -0.13 1.81 1.06
H 2.26 -2.23 -1.09
N -2.19 0.59 0.81

Structure: NC(=O)/C=C\[C@H](O)[N+](=O)[O-]

21
C6H11F2NO
H -1.60 -0.63 0.60
C -0.59 -1.71 -0.90
O -1.04 2.86 -1.20
C 0.52 -0.46 1.14
H 0.35 -1.79 -1.45
H 1.36 1.62 0.87
N -1.50 1.61 -0.65
H -1.44 3.51 -0.61
F -0.82 -2.91 -0.30
C 1.86 -1.04 0.71
C -0.32 0.81 -0.39
H 1.83 -2.13 0.68
H 2.16 -0.68 -0.27
H -2.00 1.18 -1.42
F -1.59 -1.52 -1.81
H 2.63 -0.75 1.42
C -0.63 -0.61 0.11
H 0.36 0.81 -1.24
H 0.27 -0.81 2.14
C 0.43 1.08 0.93
H -0.24 1.55 1.65

Structure: C[C@H]1C[C@H](NO)[C@H]1C(F)F

21
C6H11F2NO
H 1.41 -0.07 -1.53
H -0.33 3.71 0.20
F 2.09 0.21 1.02
H -1.03 -2.80 -1.39
C 0.34 -0.23 -1.40
H 0.78 1.08 2.23
H 0.87 -1.90 -0.02
C -1.20 -2.10 -0.56
O -0.05 2.89 0.60
C -0.28 0.87 -0.53
C -0.23 -0.10 0.69
C 0.03 -1.26 -0.30
H -1.48 -2.68 0.32
F 0.97 -0.88 2.55
C 0.88 0.16 1.67
H -1.15 -0.17 1.27
H -1.32 1.07 -0.79
H 1.40 1.94 -0.29
H -2.05 -1.47 -0.83
N 0.43 2.12 -0.53
H -0.11 -0.39 -2.38

Structure: C[C@H]1C[C@H](NO)[C@@H]1C(F)F